Tautomeric equilibria (computed, gas phase, 298.15 K, ±3 kJ/mol)

tautomer A,tautomer B,ΔH (A to B) (kJ/mol),ΔG (A to B) (kJ/mol),B at equilibrium (%)
OC(=CC1CC1)ON=Cc1ccco1,O=C(CC1CC1)ON=Cc1ccco1,-86,-84,>99